Bonds broken and formed, calculated (gas phase, 298.15 K, bond dissociation enthalpies in kJ/mol, machine-learned potential, ±2 kJ/mol):

SCC=Cc1cccs1 + [H][H] → C=Cc1cccs1 + CS
Broken: C-C in SCC=Cc1cccs1 402, H-H in [H][H] 435
Formed: C-H in C=Cc1cccs1 467, C-H in CS 397
ΔH = 837 - 864 = -27 kJ/mol

CNC(=O)CN(C)C + F → CN(C)CF + CNC=O
Broken: C-C in CNC(=O)CN(C)C 340, F-H in F 570
Formed: C-F in CN(C)CF 465, C-H in CNC=O 394
ΔH = 910 - 859 = 51 kJ/mol

Cc1ncccc1N + CCl → C + Cc1nccc(Cl)c1N
Broken: H-C in Cc1ncccc1N 470, C-Cl in CCl 350
Formed: H-C in C 438, C-Cl in Cc1nccc(Cl)c1N 410
ΔH = 820 - 848 = -28 kJ/mol

CC(=O)OCCC(C)C + OO → CC(=O)O + CC(C)CCOO
Broken: C-O in CC(=O)OCCC(C)C 419, O-O in OO 210
Formed: C-O in CC(=O)O 457, O-O in CC(C)CCOO 185
ΔH = 629 - 642 = -13 kJ/mol